# Geometry and vibrations, calculated (isolated molecules, Å, at the energy minimum)

## CO[C@@H]1C[C@@H]1/C=C/c1ccc(Cl)cc1, C12H13ClO

Harmonic vibrations (cm^-1): 14, 40, 59, 86, 146, 157, 168, 209, 255, 264, 287, 330, 370, 413, 424, 471, 484, 527, 622, 645, 689, 722, 769, 824, 826, 835, 850, 874, 899, 961, 973, 979, 993, 1032, 1042, 1058, 1100, 1120, 1123, 1128, 1164, 1179, 1189, 1199, 1224, 1238, 1268, 1283, 1311, 1325, 1342, 1392, 1412, 1441, 1476, 1498, 1500, 1516, 1532, 1613, 1643, 1701, 3008, 3071, 3115, 3140, 3145, 3149, 3161, 3169, 3178, 3192, 3211, 3212, 3246
Zero-point energy: 137.5 kcal/mol
Entropy at 298.15 K (vibrations below 60 cm^-1 counted as 60): 488.4 J/(mol K)
Rotational constants (GHz): 1.733, 0.205, 0.193

27
CO[C@@H]1C[C@@H]1/C=C/c1ccc(Cl)cc1
H -3.57 -2.41 0.29
H -1.47 0.35 3.20
C 1.47 0.52 -0.84
H -0.31 1.74 -0.93
H 4.22 1.03 -2.78
H -1.06 -1.17 4.14
C 1.17 2.43 -2.31
C -2.02 -1.49 2.17
Cl 3.05 3.28 -4.05
C -0.54 -1.24 1.95
H -0.79 0.56 0.76
C 2.74 0.33 -1.38
C 0.69 1.58 -1.32
O -2.94 -0.78 1.41
C -0.12 -0.28 0.92
H 0.57 3.24 -2.68
C 2.45 2.22 -2.82
H -3.88 -0.79 -0.38
H -2.32 -2.51 2.40
C 3.24 1.18 -2.37
H -2.23 -1.46 -0.42
H 3.35 -0.48 -1.03
C -1.27 -0.72 3.18
C 1.00 -0.40 0.21
H 0.11 -2.09 2.11
C -3.16 -1.40 0.16
H 1.65 -1.25 0.40

## CO[C@@H]1C[C@@H]1/C=C/c1cccs1, C10H12OS

Harmonic vibrations (cm^-1): 27, 49, 80, 101, 152, 171, 215, 256, 285, 299, 343, 440, 466, 517, 580, 625, 626, 701, 703, 763, 769, 821, 834, 859, 870, 894, 912, 970, 984, 1041, 1057, 1062, 1097, 1100, 1127, 1164, 1174, 1189, 1224, 1233, 1252, 1268, 1292, 1325, 1367, 1398, 1420, 1474, 1481, 1499, 1500, 1516, 1565, 1698, 3007, 3070, 3113, 3144, 3146, 3150, 3151, 3164, 3207, 3225, 3247, 3254
Zero-point energy: 122.5 kcal/mol
Entropy at 298.15 K (vibrations below 60 cm^-1 counted as 60): 455.3 J/(mol K)
Rotational constants (GHz): 1.917, 0.368, 0.340

24
CO[C@@H]1C[C@@H]1/C=C/c1cccs1
C -0.87 -1.59 1.11
C 0.47 0.35 0.31
C -0.47 -0.19 1.10
C 1.28 2.45 -0.94
S -0.19 -2.77 0.05
C -1.81 -2.16 1.94
C -1.17 -4.02 0.72
H 0.95 3.48 -1.09
H -2.67 -4.18 2.25
H -0.29 2.58 -3.00
H 0.28 2.38 1.03
C 0.10 1.59 -2.75
H 2.70 2.98 0.67
C 0.83 1.77 0.34
O 1.36 1.70 -2.11
C -1.98 -3.55 1.71
H -0.99 0.44 1.81
H 1.00 -0.27 -0.40
H -0.61 1.08 -2.10
H 0.26 1.01 -3.65
C 2.29 2.17 0.10
H 2.97 1.35 -0.12
H -2.35 -1.59 2.68
H -1.08 -5.02 0.34

## CO/C=C/[C@@H]1C[C@H]1Br, C6H9BrO

Harmonic vibrations (cm^-1): 58, 73, 127, 192, 250, 274, 279, 337, 417, 462, 616, 651, 812, 833, 912, 945, 971, 986, 997, 1060, 1106, 1124, 1138, 1184, 1206, 1232, 1258, 1261, 1316, 1365, 1411, 1477, 1485, 1503, 1516, 1706, 3022, 3089, 3144, 3152, 3161, 3186, 3200, 3215, 3242
Zero-point energy: 87.1 kcal/mol
Entropy at 298.15 K (vibrations below 60 cm^-1 counted as 60): 399.3 J/(mol K)
Rotational constants (GHz): 4.338, 0.469, 0.438

17
CO/C=C/[C@@H]1C[C@H]1Br
C -0.86 -0.04 0.91
H 2.42 0.34 -0.60
C 1.79 0.94 -1.23
H -0.19 -1.34 -0.60
C 0.29 0.73 -1.13
C -0.27 -0.32 -0.25
C -1.34 -2.27 1.44
H -0.96 0.98 1.26
H 2.20 1.20 -2.19
H -0.23 0.90 -2.06
C 0.93 1.95 -0.55
H -1.88 -2.46 0.50
Br 0.64 3.65 -1.38
H -1.81 -2.82 2.25
O -1.41 -0.90 1.79
H -0.31 -2.59 1.32
H 0.99 2.05 0.52

## CO/C=C\[C@@H]1C[C@H]1Br, C6H9BrO

Harmonic vibrations (cm^-1): 36, 50, 130, 141, 184, 218, 266, 357, 416, 517, 640, 724, 748, 797, 900, 920, 924, 962, 1022, 1061, 1076, 1113, 1138, 1158, 1185, 1214, 1246, 1268, 1303, 1404, 1441, 1481, 1490, 1505, 1515, 1719, 3023, 3092, 3156, 3158, 3161, 3182, 3202, 3231, 3255
Zero-point energy: 86.8 kcal/mol
Entropy at 298.15 K (vibrations below 60 cm^-1 counted as 60): 406.2 J/(mol K)
Rotational constants (GHz): 3.504, 0.548, 0.518

17
CO/C=C\[C@@H]1C[C@H]1Br
C 2.52 -0.76 -0.60
H -0.19 -0.52 1.69
H 2.83 -0.58 -1.63
C -1.21 -0.23 1.49
H 2.65 -1.81 -0.36
H -2.31 1.38 0.50
H -1.86 -0.14 2.35
C -0.37 1.35 -0.44
O 1.14 -0.48 -0.44
H -0.53 2.35 -0.81
H 3.12 -0.16 0.08
H 1.53 1.34 -1.37
H -1.21 -1.33 -0.43
Br -3.64 -1.23 0.19
C -1.80 -0.72 0.22
C -1.46 0.74 0.35
C 0.80 0.80 -0.78

## CO/C=C/[C@@H]1C[C@H]1C(=O)O, C7H10O3

Harmonic vibrations (cm^-1): 55, 61, 95, 106, 198, 241, 256, 280, 314, 381, 466, 501, 599, 630, 650, 770, 814, 819, 889, 906, 939, 971, 990, 1049, 1087, 1100, 1116, 1153, 1171, 1184, 1208, 1236, 1261, 1300, 1322, 1365, 1393, 1454, 1477, 1503, 1503, 1516, 1708, 1803, 3022, 3090, 3156, 3157, 3162, 3190, 3204, 3214, 3253, 3771
Zero-point energy: 103.0 kcal/mol
Entropy at 298.15 K (vibrations below 60 cm^-1 counted as 60): 422.0 J/(mol K)
Rotational constants (GHz): 3.752, 0.516, 0.489

20
CO/C=C/[C@@H]1C[C@H]1C(=O)O
O -3.20 -0.23 -2.10
C -0.62 -0.47 0.47
O 2.94 0.69 0.81
C -1.24 -0.70 -0.91
C 1.80 -0.03 0.69
H -1.37 -0.40 1.25
C 0.55 0.43 0.59
H 0.43 -2.12 -0.59
H 3.78 2.51 0.94
H -1.15 -2.60 0.22
H 0.34 1.49 0.60
C -2.71 -0.78 -0.97
C 2.78 2.09 0.83
H 2.33 2.45 -0.10
O -3.42 -1.25 -0.12
H 2.01 -1.09 0.70
H -4.16 -0.32 -2.04
H -0.74 -0.25 -1.75
H 2.16 2.40 1.67
C -0.52 -1.81 -0.17

## CO/C=C\[C@@H]1C[C@@H]1C(=O)O, C7H10O3

Harmonic vibrations (cm^-1): 24, 32, 68, 119, 153, 179, 222, 292, 350, 375, 437, 548, 610, 654, 679, 752, 776, 822, 828, 872, 930, 936, 992, 1016, 1081, 1116, 1135, 1155, 1167, 1182, 1185, 1220, 1245, 1294, 1316, 1356, 1450, 1454, 1488, 1501, 1506, 1514, 1724, 1802, 3021, 3088, 3149, 3156, 3164, 3193, 3212, 3222, 3248, 3773
Zero-point energy: 102.6 kcal/mol
Entropy at 298.15 K (vibrations below 60 cm^-1 counted as 60): 428.3 J/(mol K)
Rotational constants (GHz): 2.689, 0.622, 0.588

20
CO/C=C\[C@@H]1C[C@@H]1C(=O)O
H -0.99 -0.71 -0.97
C -1.69 -0.41 1.09
O 1.31 -0.45 -1.89
O -0.77 1.08 2.71
H -3.11 0.46 -0.37
C -1.13 -0.02 2.39
H -2.15 1.68 0.61
H 2.30 1.05 -0.85
H 2.93 0.24 -2.99
H -0.67 -0.73 4.05
C 1.37 0.50 -0.92
C 2.55 -0.68 -2.54
O -1.05 -1.08 3.24
H 3.28 -1.08 -1.84
C -0.94 0.02 -0.18
H 2.36 -1.41 -3.32
H 0.45 1.52 0.64
C 0.34 0.75 -0.10
C -2.22 0.68 0.20
H -2.15 -1.38 1.06